**Geometry of Cc1ccc(/C=C\[C@H]2C[C@@H]2C=O)cc1, C13H14O, calculated (gas phase, Å, at the energy minimum)**

Rotational constants (GHz): 1.273, 0.362, 0.296

28
Cc1ccc(/C=C\[C@H]2C[C@@H]2C=O)cc1 C13H14O
C 3.8805 -1.7046 1.4941
C 2.7885 -0.7431 1.1208
C 1.9151 -1.0183 0.0703
C 0.8820 -0.1478 -0.2550
C 0.6847 1.0317 0.4689
C -0.3873 1.9900 0.1662
C -1.6290 1.7220 -0.2663
C -2.2184 0.3905 -0.4799
C -3.6914 0.2500 -0.6206
C -2.8345 0.0874 -1.8529
C -2.6277 -1.2769 -2.3731
O -2.6322 -2.2685 -1.6773
C 1.5818 1.3212 1.5024
C 2.6092 0.4471 1.8262
H 4.7605 -1.1773 1.8584
H 4.1744 -2.3151 0.6425
H 3.5478 -2.3775 2.2855
H 2.0480 -1.9232 -0.5086
H 0.2435 -0.3759 -1.0968
H -0.1411 3.0305 0.3445
H -2.2891 2.5629 -0.4522
H -1.7089 -0.4580 -0.0461
H -4.1385 -0.6582 -0.2453
H -4.2922 1.1456 -0.5642
H -2.8252 0.8887 -2.5771
H -2.4506 -1.3592 -3.4587
H 1.4646 2.2417 2.0599
H 3.2857 0.6940 2.6346